Proton affinities, calculated (gas phase, 298.15 K, machine-learned potential, ±0.02 eV)

**CC1CC(=O)N(F)C1**

ion formed: atom | proton affinity (eV)
- CC1CC(=[OH+])N(F)C1: O | 8.919

**ON=Cc1cnncn1**

- ON=Cc1cn[nH+]cn1: N | 9.247
- ON=Cc1c[nH+]ncn1: N | 9.088
- ON=Cc1cnnc[nH+]1: N | 8.805
- O[NH+]=Cc1cnncn1: N | 8.622

**C=CC(C)=C=O**

- C=CC(C)=C=[OH+]: O | 7.206

**Oc1cccnn1**

- Oc1ccc[nH+]n1: N | 9.456
- Oc1cccn[nH+]1: N | 9.340
- [OH2+]c1cccnn1: O | 7.238

**N#CCOC(=O)CF**

- [NH+]#CCOC(=O)CF: N | 7.941
- N#CCOC(=[OH+])CF: O | 7.895
- N#CC[OH+]C(=O)CF: O | 7.022

**O=C(O)C1CO1**

- OC(=[OH+])C1CO1: O | 8.267
- O=C(O)C1C[OH+]1: O | 8.049
- O=C([OH2+])C1CO1: O | 7.404